Tautomers (calculated, gas phase, 298.15 K, from a machine-learned potential, ±0.5 kcal/mol):

{"tautomer_a": "COC1CC(=O)N(S(C)(=O)=O)C1", "tautomer_b": "COC1C=C(O)N(S(C)(=O)=O)C1", "delta_h_a_to_b_kcal_per_mol": 16.5, "delta_g_a_to_b_kcal_per_mol": 16.9}
{"tautomer_a": "COC1CC(=O)N(SC)C1", "tautomer_b": "COC1C=C(O)N(SC)C1", "delta_h_a_to_b_kcal_per_mol": 21.2, "delta_g_a_to_b_kcal_per_mol": 21.8}
{"tautomer_a": "COC1CC(=O)N([N+](=O)[O-])C1", "tautomer_b": "COC1C=C(O)N([N+](=O)[O-])C1", "delta_h_a_to_b_kcal_per_mol": 13.3, "delta_g_a_to_b_kcal_per_mol": 14.1}
{"tautomer_a": "COC1CNC(=O)C1", "tautomer_b": "COC1C=C(O)NC1", "delta_h_a_to_b_kcal_per_mol": 24.8, "delta_g_a_to_b_kcal_per_mol": 25.1}
{"tautomer_a": "COC1CNC(=O)C1", "tautomer_b": "COC1CN=C(O)C1", "delta_h_a_to_b_kcal_per_mol": 11.2, "delta_g_a_to_b_kcal_per_mol": 11.4}
{"tautomer_a": "CON1CC(Br)CC1=O", "tautomer_b": "CON1CC(Br)C=C1O", "delta_h_a_to_b_kcal_per_mol": 16.9, "delta_g_a_to_b_kcal_per_mol": 17.1}
{"tautomer_a": "CON1CC(C#N)CC1=O", "tautomer_b": "CON1CC(C#N)C=C1O", "delta_h_a_to_b_kcal_per_mol": 18.9, "delta_g_a_to_b_kcal_per_mol": 19.1}
{"tautomer_a": "CON1CC(C(=O)O)CC1=O", "tautomer_b": "CON1CC(=C(O)O)CC1=O", "delta_h_a_to_b_kcal_per_mol": 24.3, "delta_g_a_to_b_kcal_per_mol": 23.6}
{"tautomer_a": "CON1CC(C(=O)O)CC1=O", "tautomer_b": "CON1CC(C(=O)O)C=C1O", "delta_h_a_to_b_kcal_per_mol": 19.3, "delta_g_a_to_b_kcal_per_mol": 19.4}
{"tautomer_a": "CON1CC(C(=O)O)CC1=O", "tautomer_b": "CON1CC(=C(O)O)C=C1O", "delta_h_a_to_b_kcal_per_mol": 41.8, "delta_g_a_to_b_kcal_per_mol": 41.4}
{"tautomer_a": "CON1CC(C(C)(C)C)CC1=O", "tautomer_b": "CON1CC(C(C)(C)C)C=C1O", "delta_h_a_to_b_kcal_per_mol": 19.4, "delta_g_a_to_b_kcal_per_mol": 19.6}